## Bond strengths of CC(Cc1sccc1C(F)(F)F)(c1noc(Br)n1)c1cnsc1F (calculated, isolated molecules, 298.15 K, from a machine-learned potential, ±3 kJ/mol)

{"bond": "C-F", "radicals_formed": "CC(Cc1sccc1C(F)(F)F)(c1[c]snc1)c1noc(Br)n1 + [F] (fluorine atom)", "bond_dissociation_enthalpy_kj_per_mol": 507.5}
{"bond": "C-F", "radicals_formed": "CC(Cc1sccc1[C](F)F)(c1noc(Br)n1)c1cnsc1F + [F] (fluorine atom)", "bond_dissociation_enthalpy_kj_per_mol": 502.8}
{"bond": "C-H", "radicals_formed": "CC(Cc1s[c]cc1C(F)(F)F)(c1noc(Br)n1)c1cnsc1F + [H] (hydrogen atom)", "bond_dissociation_enthalpy_kj_per_mol": 495.2}
{"bond": "C-H", "radicals_formed": "CC(Cc1sc[c]c1C(F)(F)F)(c1noc(Br)n1)c1cnsc1F + [H] (hydrogen atom)", "bond_dissociation_enthalpy_kj_per_mol": 488.7}
{"bond": "C-C", "radicals_formed": "CC(Cc1[c]ccs1)(c1noc(Br)n1)c1cnsc1F + F[C](F)F", "bond_dissociation_enthalpy_kj_per_mol": 469.4}
{"bond": "C-C", "radicals_formed": "[CH2]C(C)(c1noc(Br)n1)c1cnsc1F + FC(F)(F)c1[c]scc1", "bond_dissociation_enthalpy_kj_per_mol": 466.0}
{"bond": "C-H", "radicals_formed": "CC(Cc1sccc1C(F)(F)F)(c1noc(Br)n1)c1[c]nsc1F + [H] (hydrogen atom)", "bond_dissociation_enthalpy_kj_per_mol": 459.8}
{"bond": "C-H", "radicals_formed": "[CH2]C(Cc1sccc1C(F)(F)F)(c1noc(Br)n1)c1cnsc1F + [H] (hydrogen atom)", "bond_dissociation_enthalpy_kj_per_mol": 432.9}
{"bond": "C-C", "radicals_formed": "C[C](Cc1sccc1C(F)(F)F)c1cnsc1F + Brc1n[c]no1", "bond_dissociation_enthalpy_kj_per_mol": 420.1}
{"bond": "C-C", "radicals_formed": "C[C](Cc1sccc1C(F)(F)F)c1noc(Br)n1 + Fc1[c]cns1", "bond_dissociation_enthalpy_kj_per_mol": 394.6}
{"bond": "C-H", "radicals_formed": "CC([CH]c1sccc1C(F)(F)F)(c1noc(Br)n1)c1cnsc1F + [H] (hydrogen atom)", "bond_dissociation_enthalpy_kj_per_mol": 366.8}
{"bond": "C-Br", "radicals_formed": "CC(Cc1sccc1C(F)(F)F)(c1n[c]on1)c1cnsc1F + [Br] (bromine atom)", "bond_dissociation_enthalpy_kj_per_mol": 351.6}
{"bond": "C-C", "radicals_formed": "[CH3] (methyl radical) + Fc1sncc1[C](Cc1sccc1C(F)(F)F)c1noc(Br)n1", "bond_dissociation_enthalpy_kj_per_mol": 309.1}
{"bond": "C-C", "radicals_formed": "C[C](c1noc(Br)n1)c1cnsc1F + [CH2]c1sccc1C(F)(F)F", "bond_dissociation_enthalpy_kj_per_mol": 241.1}